Bond dissociation enthalpy by substituent (computed, isolated molecules, 298.15 K, machine-learned potential, ±1.9 kJ/mol)

substituent: molecule | product | bond dissociation enthalpy (kJ/mol)
H: CC(C(=O)O)c1ccco1 | [CH3] + O=C(O)[CH]c1ccco1 | 285
methyl: CCC(C(=O)O)c1ccco1 | [CH2]C + O=C(O)[CH]c1ccco1 | 282
4-pyridyl: O=C(O)C(Cc1ccncc1)c1ccco1 | O=C(O)[CH]c1ccco1 + [CH2]c1ccncc1 | 240
hydroxy: O=C(O)C(CO)c1ccco1 | O=C(O)[CH]c1ccco1 + [CH2]O | 273
carboxymethyl: O=C(O)CCC(C(=O)O)c1ccco1 | [CH2]CC(=O)O + O=C(O)[CH]c1ccco1 | 287
bromo: O=C(O)C(CBr)c1ccco1 | O=C(O)[CH]c1ccco1 + [CH2]Br | 281
nitro: O=C(O)C(C[N+](=O)[O-])c1ccco1 | O=C(O)[CH]c1ccco1 + [CH2][N+](=O)[O-] | 283

bromo: O=C(CBr)CC(O)S | O=[C]CC(O)S + [CH2]Br | 345
methoxymethyl: COCCC(=O)CC(O)S | [CH2]COC + O=[C]CC(O)S | 363
hydroxy: O=C(CO)CC(O)S | O=[C]CC(O)S + [CH2]O | 349
4-pyridyl: O=C(Cc1ccncc1)CC(O)S | O=[C]CC(O)S + [CH2]c1ccncc1 | 306
H: CC(=O)CC(O)S | [CH3] + O=[C]CC(O)S | 361
methoxy: COCC(=O)CC(O)S | [CH2]OC + O=[C]CC(O)S | 337

ethynyl: C#CCC(N)CCO | C#CCC([NH])CCO + [H] | 426
acetamido: CC(=O)NCC(N)CCO | CC(=O)NCC([NH])CCO + [H] | 423
hydroxymethyl: NC(CCO)CCO | [NH]C(CCO)CCO + [H] | 424
aminomethyl: NCCC(N)CCO | [NH]C(CCN)CCO + [H] | 412
cyano: N#CCC(N)CCO | N#CCC([NH])CCO + [H] | 431
mercapto: NC(CS)CCO | [NH]C(CS)CCO + [H] | 430
methyl: CCC(N)CCO | CCC([NH])CCO + [H] | 424
cyclopropyl: NC(CCO)CC1CC1 | [NH]C(CCO)CC1CC1 + [H] | 425
methoxy: COCC(N)CCO | COCC([NH])CCO + [H] | 420
formyl: NC(CC=O)CCO | [NH]C(CC=O)CCO + [H] | 415
phenyl: NC(CCO)Cc1ccccc1 | [NH]C(CCO)Cc1ccccc1 + [H] | 425
nitro: NC(CCO)C[N+](=O)[O-] | [NH]C(CCO)C[N+](=O)[O-] + [H] | 421
carboxy: NC(CCO)CC(=O)O | [NH]C(CCO)CC(=O)O + [H] | 428
tert-butyl: CC(C)(C)CC(N)CCO | CC(C)(C)CC([NH])CCO + [H] | 421
isopropyl: CC(C)CC(N)CCO | CC(C)CC([NH])CCO + [H] | 423
carbamoyl: NC(=O)CC(N)CCO | [NH]C(CCO)CC(N)=O + [H] | 422
trifluoromethyl: NC(CCO)CC(F)(F)F | [NH]C(CCO)CC(F)(F)F + [H] | 426
acetoxy: CC(=O)OCC(N)CCO | CC(=O)OCC([NH])CCO + [H] | 428
benzyl: NC(CCO)CCc1ccccc1 | [NH]C(CCO)CCc1ccccc1 + [H] | 425
hydroxy: NC(CO)CCO | [NH]C(CO)CCO + [H] | 428
chloro: NC(CCl)CCO | [NH]C(CCl)CCO + [H] | 426
methoxycarbonyl: COC(=O)CC(N)CCO | COC(=O)CC([NH])CCO + [H] | 425
fluoro: NC(CF)CCO | [NH]C(CF)CCO + [H] | 425
methylsulfonyl: CS(=O)(=O)CC(N)CCO | CS(=O)(=O)CC([NH])CCO + [H] | 425
H: CC(N)CCO | CC([NH])CCO + [H] | 423
methylthio: CSCC(N)CCO | CSCC([NH])CCO + [H] | 426
ethyl: CCCC(N)CCO | CCCC([NH])CCO + [H] | 417
dimethylamino: CN(C)CC(N)CCO | CN(C)CC([NH])CCO + [H] | 420
amino: NCC(N)CCO | [NH]C(CN)CCO + [H] | 417
acetyl: CC(=O)CC(N)CCO | CC(=O)CC([NH])CCO + [H] | 426
vinyl: C=CCC(N)CCO | C=CCC([NH])CCO + [H] | 424
bromo: NC(CBr)CCO | [NH]C(CBr)CCO + [H] | 430